Computed isomers (gas phase, 298.15 K):

C8H19N5O3S2 (±1.2 kJ/mol)

isomer: enthalpy above the lowest of these (kJ/mol)
- CS[C@]1(NO)C[C@@]2(N(C)N)N[C@@]2(S(C)(=O)=O)N1C: 0
- CS[C@]1(NO)C[C@]2(N(C)N)N[C@]2(S(C)(=O)=O)N1C: 2

C16H20ClN3 (±4 kJ/mol)

- Clc1nc(CCC[C@H]2C[C@@H]3CC[C@@H]3C2)cc2[nH]cnc12: 0
- Cl[C@H]1CCC[C@H](CCc2ccc3nnncc3c2)CC1: 115

C10H7F3N2O (±3 kJ/mol)

- Cc1nc2ccccc2nc1OC(F)(F)F: 0
- COc1ccc2nc(C(F)(F)F)ncc2c1: 64
- C=Cc1c(OC(F)(F)F)ccc2c[nH]nc12: 132
- ONc1ccnc2c(C(F)(F)F)cccc12: 163
- ONc1cc(C(F)(F)F)cc2cnccc12: 164

C16H23N3O (±4 kJ/mol)

- N[C@]1(NC(=O)C2CCCCC2)CCc2cccnc2C1: 0
- O=C(Nc1ccc2c(c1)CCNCN2)C1CCCCC1: 61
- O=C(N[C@H]1CC[C@@H]2CCCCCC[C@H]21)c1ccnnc1: 190
- C#CN[C@]1(C(C)C)C[C@@H](C(=O)c2ccc[nH]2)CN(C)C1: 336

C6H9N3O (±1.9 kJ/mol)

- CC(=O)Nc1c[nH]c(C)n1: 0
- NCc1ccc(C(N)=O)[nH]1: 20
- Nc1ccnc(CCO)n1: 41
- CCc1cc(C(N)=O)n[nH]1: 43
- CCc1cc(C(N)=O)[nH]n1: 46
- CC(=O)Nc1cc(C)[nH]n1: 57
- CC(=O)c1cc(CN)[nH]n1: 115
- CC(=O)Cc1cc(N)[nH]n1: 117
- CC(=O)c1cc(CN)n[nH]1: 118
- CN(C)c1cc(C=O)[nH]n1: 180
- CN(C)c1cc(C=O)n[nH]1: 189
- NCc1cc([C@H]2CO2)n[nH]1: 248

C10H10BF (±2 kJ/mol)

- CC#CBCc1ccc(F)cc1: 0
- C#CCCBc1ccc(F)cc1: 42